Distorted molecules, calculated positions (Å) and forces (meV/Å, ±9). Atoms in the order of the SMILES, hydrogens last

N[C@H](O)CC(=O)O

Energy above the relaxed shape: 1236 meV

14
positions, forces
N 1.044 1.382 1.237 5869 -2386 573
C 0.840 0.470 0.141 -2248 3316 1868
O 0.798 1.273 -0.986 -824 -3196 -4020
C -0.479 -0.205 0.403 -1445 1816 3210
C -0.910 -1.080 -0.625 -1604 -4600 116
O -0.449 -1.299 -1.697 1670 1474 -2355
O -1.854 -2.014 -0.252 -186 1736 1762
H 0.448 2.104 1.292 -2943 2807 -219
H 2.020 1.836 1.116 -2188 -1099 332
H 1.604 -0.217 0.141 1898 -1641 -191
H 0.564 0.525 -1.711 751 2788 1601
H -0.450 -0.707 1.433 -56 351 -1642
H -1.342 0.555 0.529 1467 -744 -183
H -2.024 -2.496 -1.046 -159 -623 -852

Bond to hydrogen, length, relaxed length, force on H away from its neighbour:
N1–H8 0.938 1.012 4018
N1–H9 1.083 1.011 -2469
C2–H10 1.027 1.095 2509
O3–H11 1.068 0.965 -3205
C4–H12 1.146 1.090 -1631
C4–H13 1.157 1.092 -1603
O7–H14 0.944 0.966 1063

C=CC[C@H](O)[C@@H](O)COC(F)(F)F

Energy above the relaxed shape: 1711 meV

24
positions, forces
C 3.092 1.677 1.973 2030 -826 591
C 2.017 2.072 1.296 -159 1300 1935
C 1.460 1.473 0.110 -277 -304 -2833
C 0.208 0.600 0.438 735 901 -2700
O 0.546 -0.385 1.340 -2279 -2658 -2550
C -0.254 -0.113 -0.942 560 -4831 8581
O 0.706 -1.018 -1.335 1033 -550 -429
C -1.548 -0.855 -0.563 -143 847 1154
O -2.078 -1.293 -1.834 -1784 -1331 1222
C -3.137 -2.154 -1.655 -1028 2094 -1325
F -2.824 -3.217 -0.956 -94 -473 -769
F -4.197 -1.568 -0.901 1730 -873 -1909
F -3.596 -2.439 -2.962 722 162 3367
H 3.782 0.869 1.545 -1110 1182 705
H 3.433 2.144 2.956 -660 -625 -1575
H 1.416 2.867 1.763 204 -234 -227
H 2.208 0.822 -0.400 -495 200 502
H 1.230 2.262 -0.696 -75 -996 1290
H -0.589 1.215 0.830 -381 314 6
H 1.055 -0.041 1.994 2392 1610 2960
H -0.473 0.526 -1.604 -1106 4880 -5255
H 1.035 -1.496 -0.550 -399 474 -441
H -2.282 -0.106 -0.044 1098 -1482 -1010
H -1.307 -1.717 0.162 -515 1218 -1289

Bond to hydrogen, length, relaxed length, force on H away from its neighbour:
C1–H14 1.145 1.083 -1766
C1–H15 1.140 1.080 -1811
C2–H16 1.101 1.086 -377
C3–H17 1.115 1.089 -678
C3–H18 1.151 1.092 -1571
C4–H19 1.080 1.096 462
O5–H20 0.897 0.963 4132
C6–H21 0.946 1.092 7231
O7–H22 0.976 0.963 -721
C8–H23 1.170 1.090 -2085
C8–H24 1.152 1.090 -1831

Cc1ccc(-c2ccc(C#N)cc2)[nH]1

Energy above the relaxed shape: 9917 meV

24
positions, forces
C 4.248 -0.460 -0.279 -6793 -6980 1205
C 2.863 -0.257 -0.732 -4981 150 -1557
C 2.350 0.137 -2.173 7437 -4679 8228
C 1.212 0.496 -1.977 -18542 3928 2667
C 0.581 0.333 -0.554 4785 -2737 -2416
C -0.652 0.156 0.047 -5671 710 -1857
C -1.962 0.105 -0.650 1116 -993 -1393
C -3.244 -0.040 -0.084 49 884 -1345
C -3.437 -0.031 1.298 5902 1626 -332
C -4.673 0.277 1.797 -8963 -1383 6742
N -5.749 0.204 2.501 7223 968 -5071
C -2.110 0.186 2.051 -1886 -1446 -1733
C -0.805 0.164 1.400 -3459 135 3389
N 1.561 -0.415 0.151 3786 7289 -23762
H 4.868 -0.282 -0.973 4724 1653 -4866
H 4.331 -0.009 0.592 1271 1738 4051
H 4.129 -1.667 -0.219 1363 2405 636
H 3.044 0.397 -2.766 4514 1297 -4864
H 0.160 0.790 -2.652 3795 -445 1069
H -1.906 -0.012 -1.769 -100 449 1236
H -4.164 0.057 -0.737 1366 -504 605
H -2.295 0.205 3.128 833 218 -279
H -0.012 0.263 2.100 801 117 270
H 1.631 -0.599 0.921 1428 -4396 19377

Bond to hydrogen, length, relaxed length, force on H away from its neighbour:
C1–H15 0.947 1.086 6966
C1–H16 0.984 1.090 4488
C1–H17 1.214 1.091 -2493
C3–H18 0.949 1.077 6695
C4–H19 1.284 1.076 -3773
C7–H20 1.126 1.081 -1279
C8–H21 1.132 1.081 -1502
C12–H22 1.093 1.079 -412
C13–H23 1.062 1.082 787
N14–H24 0.795 1.004 19917